**Isomers, computed (isolated molecules, 298.15 K, from a machine-learned potential, ±1.4 kJ/mol)**

C14H23FN3O2PS2:

isomer	enthalpy above the lowest of these (kJ/mol)
C[P@](CF)c1cc(S(=O)(=O)N[C@H]2C[C@H]3CCC[C@H]3CN2)c(N)s1	0.0
C[P@](CF)c1cc(S(=O)(=O)N[C@H]2C[C@@H]3CCC[C@H]3CN2)c(N)s1	3.6
C[P@](CF)c1cc(S(=O)(=O)N[C@H]2C[C@H]3CCC[C@@H]3CN2)c(N)s1	6.2
C[P@](CF)c1cc(S(=O)(=O)N[C@@H]2C[C@H]3CCC[C@H]3CN2)c(N)s1	7.2

C15H21N3O5S:

isomer	enthalpy above the lowest of these (kJ/mol)
CO[C@H](OC1CC1)[C@H]1Cc2ncc(C(N)=O)cc2[C@@H](S(N)(=O)=O)C1	2.8
CO[C@H](OC1CC1)[C@@H]1Cc2ncc(C(N)=O)cc2[C@@H](S(N)(=O)=O)C1	0.0
CO[C@H](OC1CC1)[C@@H]1Cc2ncc(C(N)=O)cc2[C@H](S(N)(=O)=O)C1	3.3
CO[C@H](OC1CC1)[C@H]1Cc2ncc(C(N)=O)cc2[C@H](S(N)(=O)=O)C1	1.9

C5H7ClO2:

isomer	enthalpy above the lowest of these (kJ/mol)
C#CC[C@H](O)[C@@H](O)Cl	125.9
CCC(=O)C(=O)CCl	0.0
CC(=O)/C=C\[C@H](O)Cl	20.2

C8H16Si:

isomer	enthalpy above the lowest of these (kJ/mol)
C=C[C@H]1C[C@H]1[Si](C)(C)C	1.2
C=C[C@H]1C[C@@H]1[Si](C)(C)C	0.0